Enthalpies of isomers, calculated (isolated molecules, 298.15 K, from a machine-learned potential, ±4 kJ/mol)

**C16H21FN2O3S**

isomer	relative enthalpy (kJ/mol)
CC(=O)N[C@@H]1CC[C@H]2CCN[C@@H]2[C@H]1C(=O)Cc1c(S)coc1F	0.0
O=[N+]([O-])[C@@H]1[C@H](O)[C@@H](F)[C@@H]2CCS[C@H]2C[C@H]1NCc1ccccc1	230.6

**C16H18N2O**

isomer	relative enthalpy (kJ/mol)
O[C@@H](c1ccccc1)c1nccc2c1NCCCC2	0.0
c1ccc(O[C@@H]2CCNCCc3cccnc32)cc1	66.4
Cc1cc2c(nn1)C[C@@H](COc1ccccc1)CC2	93.2